Deprotonation enthalpies, calculated (isolated molecules, 298.15 K, from a machine-learned potential, ±0.4 kcal/mol)

Nc1nc(C=O)cs1

ion formed: atom | deprotonation enthalpy (kcal/mol)
- [NH-]c1nc(C=O)cs1: N | 344.7

Nc1nc(CO)cs1

- [NH-]c1nc(CO)cs1: N | 347.9
- Nc1nc(C[O-])cs1: O | 371.0

Nc1nc(Cl)cs1

- [NH-]c1nc(Cl)cs1: N | 345.9

Nc1nc(F)cs1

- [NH-]c1nc(F)cs1: N | 347.1